**Spiral of single atoms of F and Li, Li11F17, calculated**

Start (Å):
F (-1.73, -0.13, -0.06); Li (-1.32, -1.64, 0.04); Li (0.07, -2.43, 0.01); Li (1.82, -2.12, 0.03); F (2.96, -0.86, -0.06); F (3.22, 0.69, 0.02); F (2.79, 2.26, 0.08); F (1.71, 3.52, -0.08); F (0.05, 4.03, 0.09); F (-1.73, 3.95, 0.09); Li (-3.16, 3.30, -0.12); F (-4.34, 1.99, -0.03); F (-4.81, 0.45, 0.06); Li (-4.83, -1.23, 0.09); F (-4.49, -2.97, 0.02); F (-3.31, -4.34, 0.07); Li (-1.88, -5.35, 0.03); Li (-0.20, -5.74, 0.04); F (1.38, -5.63, 0.05); F (3.02, -5.12, -0.07); F (4.51, -4.23, -0.06); F (5.61, -2.96, 0.09); F (6.32, -1.35, -0.06); Li (6.48, 0.39, -0.01); F (6.48, 2.00, 0.18); Li (5.85, 3.58, 0.02); Li (4.96, 4.97, 0.01); Li (3.68, 6.24, 0.09)

Relaxed: Li11F17
Energy released: 49.1 eV, ±2%

Relaxed positions (Å):
F -0.02 0.47 -0.01
Li -1.70 -0.32 0.09
Li 0.59 -1.20 -0.11
Li 3.82 -2.10 -0.16
F 5.19 -1.05 -0.07
F 3.63 1.08 -0.10
F 2.82 2.25 -0.12
F 0.47 3.75 -0.10
F -2.29 5.14 -1.09
F -2.04 5.87 0.65
Li -3.54 4.83 0.25
F -4.76 3.49 -0.16
F -3.83 3.49 1.50
Li -4.06 1.91 0.54
F -3.18 0.50 0.28
F -1.03 -2.02 -0.03
Li -0.73 -3.71 -0.07
Li 2.15 -3.94 -0.16
F 0.61 -4.72 -0.12
F 2.05 -2.11 -0.20
F 3.97 -3.95 -0.13
F 5.23 -6.51 -0.04
F 6.44 -7.24 0.04
Li 5.63 -4.39 -0.01
F 7.04 -3.47 0.09
Li 6.70 -1.81 0.04
Li 0.61 2.07 -0.03
Li -0.66 4.99 -0.23

Heated to 2200 K, 1.5 ps at each temperature: Li11F11, 2 F2 (fluorine) and 2 F